Geometry (computed, isolated molecules, Å, at the energy minimum):

29
C13H12N2OS
C 0.9690 2.6261 0.2065
C 0.0423 -1.5171 2.3667
C -1.2516 0.6026 -2.0098
H 1.0177 -0.8942 -1.3827
H -1.8439 1.4593 -2.3302
N -1.6995 -0.5342 -2.3713
C -0.0590 2.2286 -0.6311
H 3.1678 3.0988 1.4817
H -2.6523 -0.3213 0.8007
O -0.3171 -2.3207 -2.7614
S 0.0428 -2.6749 1.1067
C 2.0123 0.4770 -0.0963
C -1.7909 -0.9042 1.0925
H 3.8895 1.6074 1.2671
C 2.0184 1.7485 0.4896
H 2.8282 -0.2052 0.1050
C -0.0866 0.9499 -1.1944
C 0.9802 0.0829 -0.9261
N 3.0249 2.1096 1.3735
H 0.7897 -1.5563 3.1407
C -1.8695 -2.4953 -0.9341
H -2.9410 -2.3106 -0.9948
H 0.9626 3.6153 0.6452
C -1.1729 -1.7876 -2.0904
C -1.3520 -1.9836 0.3757
H -1.6809 -3.5609 -1.0461
H -1.1719 0.1754 2.9257
H -0.8670 2.9176 -0.8434
C -0.9896 -0.6328 2.2347

Structure: Nc1ccc(/C=N\C(=O)Cc2cccs2)cc1